Bond lengths and angles (computed, gas phase, atoms numbered as in the SMILES, hydrogens last)

C#CC[C@](N)(C#N)[S@@](C)=O

| bond | length (Å) |
| --- | --- |
| C1#C2 | 1.204 |
| C2-C3 | 1.458 |
| C3-C4 | 1.537 |
| C4-N5 | 1.433 |
| C4-C6 | 1.458 |
| C6#N7 | 1.157 |
| C4-S8 | 1.907 |
| S8-C9 | 1.792 |
| S8=O10 | 1.486 |
| C1-H11 | 1.062 |
| C3-H12 | 1.092 |
| C3-H13 | 1.089 |
| N5-H14 | 1.011 |
| N5-H15 | 1.019 |
| C9-H16 | 1.088 |
| C9-H17 | 1.088 |
| C9-H18 | 1.087 |

| angle | value (degrees) |
| --- | --- |
| C1-C2-C3 | 178.5 |
| C2-C3-C4 | 113.4 |
| C3-C4-N5 | 108.9 |
| C3-C4-C6 | 112.2 |
| C3-C4-S8 | 104.9 |
| N5-C4-C6 | 111.6 |
| N5-C4-S8 | 110.2 |
| C6-C4-S8 | 108.8 |
| C4-C6-N7 | 176.8 |
| C4-S8-C9 | 97.8 |
| C4-S8-O10 | 100.8 |
| C9-S8-O10 | 106.3 |

C#CC[C@](N)(C#N)c1ccc(OC)cc1

| bond | length (Å) |
| --- | --- |
| C1#C2 | 1.205 |
| C2-C3 | 1.460 |
| C3-C4 | 1.547 |
| C4-N5 | 1.456 |
| C4-C6 | 1.485 |
| C6#N7 | 1.157 |
| C4-C8 | 1.522 |
| C8:C9 | 1.389 |
| C9:C10 | 1.394 |
| C10:C11 | 1.392 |
| C11-O12 | 1.357 |
| O12-C13 | 1.415 |
| C11:C14 | 1.396 |
| C14:C15 | 1.383 |
| C15:C8 | 1.397 |
| C1-H16 | 1.062 |
| C3-H17 | 1.090 |
| C3-H18 | 1.090 |
| N5-H19 | 1.013 |
| N5-H20 | 1.012 |
| C9-H21 | 1.080 |
| C10-H22 | 1.079 |
| C13-H23 | 1.084 |
| C13-H24 | 1.091 |
| C13-H25 | 1.091 |
| C14-H26 | 1.080 |
| C15-H27 | 1.082 |

| angle | value (degrees) |
| --- | --- |
| C1-C2-C3 | 177.5 |
| C2-C3-C4 | 112.5 |
| C3-C4-N5 | 108.0 |
| C3-C4-C6 | 108.3 |
| C3-C4-C8 | 108.8 |
| N5-C4-C6 | 111.5 |
| N5-C4-C8 | 110.5 |
| C6-C4-C8 | 109.7 |
| C4-C6-N7 | 178.4 |
| C4-C8-C9 | 119.7 |
| C4-C8-C15 | 121.4 |
| C9-C8-C15 | 118.8 |
| C8-C9-C10 | 121.1 |
| C9-C10-C11 | 119.6 |

C#CC[C@](N)(F)C#N

| bond | length (Å) |
| --- | --- |
| C1#C2 | 1.204 |
| C2-C3 | 1.459 |
| C3-C4 | 1.530 |
| C4-N5 | 1.407 |
| C4-F6 | 1.401 |
| C4-C7 | 1.480 |
| C7#N8 | 1.155 |
| C1-H9 | 1.062 |
| C3-H10 | 1.089 |
| C3-H11 | 1.089 |
| N5-H12 | 1.011 |
| N5-H13 | 1.009 |

| angle | value (degrees) |
| --- | --- |
| C1-C2-C3 | 178.1 |
| C2-C3-C4 | 111.0 |
| C3-C4-N5 | 111.6 |
| C3-C4-F6 | 107.1 |
| C3-C4-C7 | 110.0 |
| N5-C4-F6 | 112.8 |
| N5-C4-C7 | 109.6 |
| F6-C4-C7 | 105.6 |
| C4-C7-N8 | 178.7 |

C#CCC[C@](N)(C#N)C1CCC1

| bond | length (Å) |
| --- | --- |
| C1#C2 | 1.206 |
| C2-C3 | 1.463 |
| C3-C4 | 1.532 |
| C4-C5 | 1.535 |
| C5-N6 | 1.457 |
| C5-C7 | 1.487 |
| C7#N8 | 1.158 |
| C5-C9 | 1.526 |
| C9-C10 | 1.543 |
| C10-C11 | 1.545 |
| C11-C12 | 1.545 |
| C12-C9 | 1.545 |
| C1-H13 | 1.062 |
| C3-H14 | 1.091 |
| C3-H15 | 1.091 |
| C4-H16 | 1.090 |
| C4-H17 | 1.091 |
| N6-H18 | 1.012 |
| N6-H19 | 1.012 |
| C9-H20 | 1.091 |
| C10-H21 | 1.090 |
| C10-H22 | 1.088 |
| C11-H23 | 1.086 |
| C11-H24 | 1.088 |
| C12-H25 | 1.091 |
| C12-H26 | 1.087 |

| angle | value (degrees) |
| --- | --- |
| C1-C2-C3 | 179.7 |
| C2-C3-C4 | 114.8 |
| C3-C4-C5 | 116.4 |
| C4-C5-N6 | 110.6 |
| C4-C5-C7 | 108.7 |
| C4-C5-C9 | 109.2 |
| N6-C5-C7 | 112.0 |
| N6-C5-C9 | 107.6 |
| C7-C5-C9 | 108.6 |
| C5-C7-N8 | 179.3 |
| C5-C9-C10 | 120.4 |
| C5-C9-C12 | 119.3 |
| C10-C9-C12 | 88.5 |
| C9-C10-C11 | 88.0 |

C#CCC[C@](N)(C#N)[C@H]1CO1

| bond | length (Å) |
| --- | --- |
| C1#C2 | 1.205 |
| C2-C3 | 1.463 |
| C3-C4 | 1.531 |
| C4-C5 | 1.535 |
| C5-N6 | 1.458 |
| C5-C7 | 1.483 |
| C7#N8 | 1.157 |
| C5-C9 | 1.515 |
| C9-C10 | 1.455 |
| C10-O11 | 1.437 |
| O11-C9 | 1.426 |
| C1-H12 | 1.062 |
| C3-H13 | 1.090 |
| C3-H14 | 1.092 |
| C4-H15 | 1.091 |
| C4-H16 | 1.089 |
| N6-H17 | 1.012 |
| N6-H18 | 1.013 |
| C9-H19 | 1.084 |
| C10-H20 | 1.082 |
| C10-H21 | 1.081 |

| angle | value (degrees) |
| --- | --- |
| C1-C2-C3 | 178.6 |
| C2-C3-C4 | 113.9 |
| C3-C4-C5 | 115.6 |
| C4-C5-N6 | 108.2 |
| C4-C5-C7 | 108.7 |
| C4-C5-C9 | 112.0 |
| N6-C5-C7 | 111.9 |
| N6-C5-C9 | 106.1 |
| C7-C5-C9 | 110.0 |
| C5-C7-N8 | 177.6 |
| C5-C9-C10 | 123.9 |
| C5-C9-O11 | 114.6 |
| C10-C9-O11 | 59.8 |
| C9-C10-O11 | 59.1 |